Bonds broken and formed, computed (gas phase, 298.15 K, bond dissociation enthalpies in kJ/mol, ±1.9 kJ/mol)

NC(Cl)C(=O)O + BrBr (bromine) -> O=C(O)C(Cl)Br + NBr
Broken: C-N in NC(Cl)C(=O)O 348.1, Br-Br in BrBr (bromine) 192.5
Formed: C-Br in O=C(O)C(Cl)Br 231.8, N-Br in NBr 217.8
ΔH = 540.6 - 449.6 = 91.0 kJ/mol

NC(S)C(=O)O + C (methane) -> CC(N)C(=O)O (alanine) + S (hydrogen sulfide)
Broken: C-S in NC(S)C(=O)O 229.3, C-H in C (methane) 438.0
Formed: C-C in CC(N)C(=O)O (alanine) 295.3, S-H in S (hydrogen sulfide) 380.5
ΔH = 667.3 - 675.8 = -8.5 kJ/mol

NNC(F)C(=O)O + [H][H] (hydrogen) -> NNCF + O=CO (formic acid)
Broken: C-C in NNC(F)C(=O)O 365.2, H-H in [H][H] (hydrogen) 435.4
Formed: C-H in NNCF 414.0, C-H in O=CO (formic acid) 411.6
ΔH = 800.6 - 825.6 = -25.0 kJ/mol

O=C(O)C(CF)NCCO + S (hydrogen sulfide) -> FCS + O=C(O)CNCCO
Broken: C-C in O=C(O)C(CF)NCCO 302.3, S-H in S (hydrogen sulfide) 380.5
Formed: C-S in FCS 317.3, C-H in O=C(O)CNCCO 343.9
ΔH = 682.8 - 661.2 = 21.6 kJ/mol